Relaxed molecules, calculated positions (Å). Atoms in the order of the SMILES, hydrogens last

N#C[C@H](CB(O)O)C(=O)O

| atom | x (Å) | y (Å) | z (Å) |
| --- | --- | --- | --- |
| N1 | 0.68 | 0.23 | -3.47 |
| C2 | 0.25 | 0.30 | -2.40 |
| C3 | -0.25 | 0.39 | -1.02 |
| C4 | 0.91 | 0.38 | -0.02 |
| B5 | 0.43 | 0.47 | 1.48 |
| O6 | 1.28 | 0.33 | 2.55 |
| O7 | -0.88 | 0.71 | 1.72 |
| C8 | -1.26 | -0.73 | -0.81 |
| O9 | -2.43 | -0.65 | -1.07 |
| O10 | -0.68 | -1.84 | -0.32 |
| H11 | -0.83 | 1.31 | -0.93 |
| H12 | 1.56 | 1.23 | -0.25 |
| H13 | 1.51 | -0.51 | -0.18 |
| H14 | 2.18 | 0.15 | 2.30 |
| H15 | -1.09 | 0.75 | 2.66 |
| H16 | -1.38 | -2.50 | -0.24 |

C=CCN(C)C(=O)Cc1ccco1

| atom | x (Å) | y (Å) | z (Å) |
| --- | --- | --- | --- |
| C1 | 1.51 | -2.61 | -0.14 |
| C2 | 0.84 | -1.46 | 0.02 |
| C3 | 1.52 | -0.13 | 0.18 |
| N4 | 1.19 | 0.80 | -0.89 |
| C5 | 1.72 | 0.48 | -2.20 |
| C6 | 0.21 | 1.74 | -0.82 |
| O7 | -0.16 | 2.36 | -1.81 |
| C8 | -0.43 | 2.01 | 0.53 |
| C9 | -1.37 | 0.92 | 0.91 |
| C10 | -2.46 | 0.37 | 0.30 |
| C11 | -2.90 | -0.69 | 1.15 |
| C12 | -2.06 | -0.71 | 2.21 |
| O13 | -1.12 | 0.26 | 2.08 |
| H14 | 2.59 | -2.63 | -0.16 |
| H15 | 0.98 | -3.55 | -0.26 |
| H16 | -0.24 | -1.45 | 0.02 |
| H17 | 2.61 | -0.27 | 0.18 |
| H18 | 1.25 | 0.31 | 1.13 |
| H19 | 1.74 | 1.38 | -2.81 |
| H20 | 1.12 | -0.28 | -2.71 |
| H21 | 2.73 | 0.09 | -2.09 |
| H22 | -0.97 | 2.95 | 0.41 |
| H23 | 0.31 | 2.13 | 1.32 |
| H24 | -2.87 | 0.69 | -0.63 |
| H25 | -3.74 | -1.35 | 0.99 |
| H26 | -1.99 | -1.32 | 3.09 |

CO/C=C(/c1ccc(N)cc1)C1CC1

| atom | x (Å) | y (Å) | z (Å) |
| --- | --- | --- | --- |
| C1 | 0.50 | 3.04 | 2.96 |
| O2 | 1.08 | 2.25 | 1.93 |
| C3 | 0.20 | 1.38 | 1.36 |
| C4 | 0.50 | 0.68 | 0.26 |
| C5 | -0.48 | -0.27 | -0.31 |
| C6 | -1.36 | -0.99 | 0.50 |
| C7 | -2.30 | -1.85 | -0.05 |
| C8 | -2.38 | -2.03 | -1.44 |
| N9 | -3.35 | -2.86 | -2.00 |
| C10 | -1.49 | -1.33 | -2.25 |
| C11 | -0.55 | -0.47 | -1.69 |
| C12 | 1.80 | 0.90 | -0.44 |
| C13 | 3.09 | 0.62 | 0.28 |
| C14 | 2.64 | -0.29 | -0.83 |
| H15 | 1.30 | 3.64 | 3.38 |
| H16 | -0.28 | 3.69 | 2.56 |
| H17 | 0.08 | 2.41 | 3.75 |
| H18 | -0.76 | 1.29 | 1.85 |
| H19 | -1.30 | -0.91 | 1.57 |
| H20 | -2.97 | -2.41 | 0.59 |
| H21 | -3.69 | -3.58 | -1.38 |
| H22 | -3.09 | -3.25 | -2.89 |
| H23 | -1.53 | -1.46 | -3.32 |
| H24 | 0.13 | 0.06 | -2.34 |
| H25 | 1.83 | 1.74 | -1.13 |
| H26 | 3.01 | 0.26 | 1.29 |
| H27 | 3.92 | 1.28 | 0.10 |
| H28 | 2.26 | -1.26 | -0.56 |
| H29 | 3.17 | -0.25 | -1.77 |

C=CC[C@H](C)OC(=O)CCOC

| atom | x (Å) | y (Å) | z (Å) |
| --- | --- | --- | --- |
| C1 | -1.15 | -1.17 | 1.54 |
| C2 | -1.02 | -0.07 | 2.28 |
| C3 | 0.14 | 0.88 | 2.27 |
| C4 | 1.27 | 0.56 | 1.32 |
| C5 | 2.47 | 1.46 | 1.51 |
| O6 | 0.74 | 0.75 | -0.02 |
| C7 | 1.35 | 0.06 | -1.00 |
| O8 | 2.30 | -0.65 | -0.84 |
| C9 | 0.67 | 0.31 | -2.33 |
| C10 | -0.81 | 0.02 | -2.27 |
| O11 | -0.96 | -1.33 | -1.91 |
| C12 | -2.32 | -1.68 | -1.77 |
| H13 | -2.03 | -1.79 | 1.64 |
| H14 | -0.42 | -1.48 | 0.81 |
| H15 | -1.81 | 0.18 | 2.97 |
| H16 | 0.56 | 0.93 | 3.28 |
| H17 | -0.22 | 1.89 | 2.05 |
| H18 | 1.57 | -0.49 | 1.41 |
| H19 | 2.17 | 2.50 | 1.41 |
| H20 | 2.88 | 1.32 | 2.51 |
| H21 | 3.24 | 1.23 | 0.78 |
| H22 | 0.82 | 1.36 | -2.59 |
| H23 | 1.16 | -0.31 | -3.07 |
| H24 | -1.30 | 0.66 | -1.53 |
| H25 | -1.27 | 0.21 | -3.25 |
| H26 | -2.86 | -1.55 | -2.71 |
| H27 | -2.80 | -1.07 | -1.00 |
| H28 | -2.36 | -2.72 | -1.48 |